# Conformers, calculated (isolated molecules, atoms numbered as in the SMILES, hydrogens last, machine-learned potential, ±0.4 kJ/mol)

## COc1cc(C(N)=O)no1

conformer: shape | relative energy (kJ/mol)
1: C1-O2-C3-C4 0°; C4-C5-C6-N7 -180°; C5-C6-N7-H15 -1° | 0.00
2: C1-O2-C3-C4 -180°; C4-C5-C6-N7 -180°; C5-C6-N7-H15 1° | 3.55
3: C1-O2-C3-C4 -178°; C4-C5-C6-N7 -27°; C5-C6-N7-H15 -173° | 29.15
4: C1-O2-C3-C4 0°; C4-C5-C6-N7 -29°; C5-C6-N7-H15 -172° | 29.47

## O=C(CCF)C[C@H](O)B(O)O

1: O1-C2-C3-C4 -47°; C2-C3-C4-F5 -69°; O1-C2-C6-C7 11°; C2-C6-C7-O8 71°; C6-C7-O8-H19 65°; hydrogen bond O10-H···O8 2.19 Å | 0.00
2: O1-C2-C3-C4 -119°; C2-C3-C4-F5 -179°; O1-C2-C6-C7 -133°; C2-C6-C7-O8 -180°; C6-C7-O8-H19 60°; hydrogen bond O11-H···O8 2.14 Å | 17.33
3: O1-C2-C3-C4 -47°; C2-C3-C4-F5 -70°; O1-C2-C6-C7 12°; C2-C6-C7-O8 72°; C6-C7-O8-H19 67°; hydrogen bond O10-H···O8 2.14 Å | 19.74